Bonds broken and formed, computed (isolated molecules, 298.15 K, bond dissociation enthalpies in kcal/mol, machine-learned potential, ±0.5 kcal/mol)

CC#CC(O)C(O)C=O + water (O) -> O=CC(O)O + CC#CCO: ΔH 12.2 kcal/mol
  broken: C-C in CC#CC(O)C(O)C=O 57.1, O-H in water (O) 118.6
  formed: C-O in O=CC(O)O 79.8, C-H in CC#CCO 83.7